Computed tautomers (isolated molecules, 298.15 K, from a machine-learned potential, ±0.4 kcal/mol)

{"tautomer_a": "CC=C1C=NC(F)=CN1", "tautomer_b": "CCc1cnc(F)cn1", "delta_h_a_to_b_kcal_per_mol": -24.6, "delta_g_a_to_b_kcal_per_mol": -23.8}
{"tautomer_a": "C=CC1=CNC(=N)CN1", "tautomer_b": "CCc1cnc(N)cn1", "delta_h_a_to_b_kcal_per_mol": -26.6, "delta_g_a_to_b_kcal_per_mol": -26.7}
{"tautomer_a": "C=CC1=CN=C(N)CN1", "tautomer_b": "CCc1cnc(N)cn1", "delta_h_a_to_b_kcal_per_mol": -25.1, "delta_g_a_to_b_kcal_per_mol": -25.4}
{"tautomer_a": "CC=C1C=NC(N)=CN1", "tautomer_b": "CCc1cnc(N)cn1", "delta_h_a_to_b_kcal_per_mol": -26.8, "delta_g_a_to_b_kcal_per_mol": -25.5}
{"tautomer_a": "CCC1=NCC(=N)N=C1", "tautomer_b": "CCc1cnc(N)cn1", "delta_h_a_to_b_kcal_per_mol": -25.8, "delta_g_a_to_b_kcal_per_mol": -25.6}
{"tautomer_a": "CCc1c[nH]c(=S)cn1", "tautomer_b": "CCc1cnc(S)cn1", "delta_h_a_to_b_kcal_per_mol": -2.8, "delta_g_a_to_b_kcal_per_mol": -3.2}
{"tautomer_a": "C=CC1=CN=C(S)CN1", "tautomer_b": "CCc1cnc(S)cn1", "delta_h_a_to_b_kcal_per_mol": -25.7, "delta_g_a_to_b_kcal_per_mol": -26.0}
{"tautomer_a": "C=CC1=CNC(=S)CN1", "tautomer_b": "CCc1cnc(S)cn1", "delta_h_a_to_b_kcal_per_mol": -17.5, "delta_g_a_to_b_kcal_per_mol": -18.1}
{"tautomer_a": "COc1c[nH]c(=N)cn1", "tautomer_b": "COc1cnc(N)cn1", "delta_h_a_to_b_kcal_per_mol": -19.6, "delta_g_a_to_b_kcal_per_mol": -19.2}
{"tautomer_a": "COc1c[nH]c(=O)cn1", "tautomer_b": "COc1cnc(O)cn1", "delta_h_a_to_b_kcal_per_mol": -6.2, "delta_g_a_to_b_kcal_per_mol": -5.8}